# Geometry (calculated, isolated molecules, Å, at the energy minimum)

## O=C(O)c1ccccc1CC#COc1nnc[nH]1, C12H9N3O3

Rotational constants (GHz): 0.820, 0.243, 0.208

27
O=C(O)c1ccccc1CC#COc1nnc[nH]1 C12H9N3O3
O 0.536 -0.797 1.406
C 0.930 0.350 1.432
O 2.060 0.679 2.079
C 0.276 1.513 0.786
C 1.021 2.686 0.625
C 0.473 3.796 0.001
C -0.838 3.743 -0.455
C -1.586 2.586 -0.284
C -1.052 1.454 0.328
C -1.945 0.241 0.474
C -1.660 -0.794 -0.521
C -1.387 -1.643 -1.325
O -1.014 -2.610 -2.133
C 0.045 -3.334 -1.670
N 0.534 -4.356 -2.295
N 1.588 -4.805 -1.507
C 1.657 -4.024 -0.466
N 0.691 -3.058 -0.513
H 2.410 -0.144 2.442
H 2.036 2.716 0.988
H 1.063 4.691 -0.126
H -1.281 4.601 -0.941
H -2.609 2.553 -0.634
H -2.981 0.565 0.369
H -1.840 -0.196 1.466
H 2.367 -4.110 0.336
H 0.504 -2.305 0.138

## O=C(O)c1ccccc1NC(=O)[C@@H]1ON[C@@]2(C(F)F)CCC[C@@]12O, C15H16F2N2O5

Rotational constants (GHz): 0.452, 0.165, 0.151

40
O=C(O)c1ccccc1NC(=O)[C@@H]1ON[C@@]2(C(F)F)CCC[C@@]12O C15H16F2N2O5
O 1.723 1.094 -2.371
C 0.978 1.903 -2.882
O 1.061 2.184 -4.195
C -0.075 2.675 -2.188
C -0.761 3.668 -2.893
C -1.744 4.427 -2.283
C -2.049 4.190 -0.948
C -1.388 3.209 -0.224
C -0.393 2.436 -0.833
N 0.293 1.439 -0.137
C -0.006 0.915 1.068
O -0.888 1.293 1.833
C 0.914 -0.230 1.497
O 1.742 -0.697 0.463
N 0.829 -1.505 -0.357
C -0.012 -2.257 0.590
C -1.441 -2.233 0.094
F -1.523 -2.918 -1.083
F -1.854 -0.968 -0.155
C 0.482 -3.678 0.850
C 1.630 -3.473 1.835
C 1.061 -2.427 2.790
C 0.162 -1.495 1.954
O -1.029 -1.266 2.653
H 1.778 1.632 -4.532
H -0.507 3.835 -3.928
H -2.263 5.193 -2.840
H -2.813 4.775 -0.455
H -1.634 3.026 0.807
H 1.016 0.956 -0.664
H 1.563 0.152 2.284
H 1.480 -2.129 -0.821
H -2.130 -2.684 0.804
H -0.316 -4.257 1.325
H 0.757 -4.190 -0.071
H 2.506 -3.083 1.317
H 1.920 -4.391 2.341
H 0.404 -2.903 3.518
H 1.822 -1.872 3.337
H -1.294 -0.344 2.501

## O=C(O)c1ccccc1NC(=O)[C@@H]1ON[C@]2(C(F)F)CCC[C@@]12O, C15H16F2N2O5

Rotational constants (GHz): 0.529, 0.133, 0.118

40
O=C(O)c1ccccc1NC(=O)[C@@H]1ON[C@]2(C(F)F)CCC[C@@]12O C15H16F2N2O5
O -2.761 -1.175 -1.162
C -3.652 -1.005 -0.355
O -4.808 -1.687 -0.456
C -3.615 -0.084 0.798
C -4.723 -0.022 1.650
C -4.732 0.818 2.749
C -3.617 1.611 3.002
C -2.506 1.573 2.174
C -2.487 0.726 1.059
N -1.387 0.662 0.206
C -0.206 1.324 0.316
O 0.103 2.150 1.152
C 0.820 0.948 -0.741
O 0.261 0.155 -1.809
N 1.041 -1.120 -1.894
C 2.360 -0.667 -1.462
C 2.953 0.222 -2.557
F 3.091 -0.548 -3.677
F 4.193 0.669 -2.244
C 3.418 -1.625 -0.918
C 4.085 -0.805 0.233
C 3.208 0.458 0.481
C 1.916 0.053 -0.180
O 1.332 -0.906 0.684
H -4.711 -2.245 -1.237
H -5.575 -0.647 1.435
H -5.593 0.855 3.399
H -3.606 2.271 3.857
H -1.645 2.187 2.373
H -1.469 0.022 -0.579
H 1.219 1.880 -1.147
H 1.010 -1.296 -2.894
H 2.336 1.077 -2.826
H 2.937 -2.519 -0.532
H 4.131 -1.920 -1.685
H 5.099 -0.519 -0.034
H 4.134 -1.412 1.133
H 3.051 0.665 1.536
H 3.634 1.341 0.010
H 0.762 -1.468 0.141

## O=C(O)c1ccccc1NS(=O)(=O)[C@@H]1CCCNC1, C12H16N2O4S

Rotational constants (GHz): 0.504, 0.244, 0.228

35
O=C(O)c1ccccc1NS(=O)(=O)[C@@H]1CCCNC1 C12H16N2O4S
O -1.600 -1.874 2.295
C -2.387 -1.932 1.370
O -3.710 -2.000 1.599
C -2.039 -1.926 -0.063
C -3.066 -1.970 -1.015
C -2.785 -1.938 -2.368
C -1.457 -1.874 -2.781
C -0.422 -1.847 -1.862
C -0.695 -1.864 -0.489
N 0.339 -1.858 0.455
S 1.769 -1.059 0.286
O 2.418 -1.219 1.546
O 2.401 -1.485 -0.921
C 1.306 0.646 0.077
C 2.552 1.482 -0.214
C 2.162 2.953 -0.339
C 1.378 3.408 0.881
N 0.200 2.560 1.036
C 0.575 1.178 1.305
H -3.809 -1.998 2.560
H -4.086 -2.024 -0.671
H -3.586 -1.968 -3.091
H -1.219 -1.861 -3.836
H 0.604 -1.829 -2.191
H 0.019 -1.879 1.420
H 0.632 0.662 -0.783
H 3.257 1.355 0.611
H 3.038 1.125 -1.121
H 1.543 3.095 -1.226
H 3.059 3.562 -0.455
H 2.032 3.366 1.765
H 1.047 4.439 0.757
H -0.378 2.903 1.790
H 1.238 1.075 2.175
H -0.329 0.599 1.497

## O=C(O)c1ccccc1S[C@@H]1CO[C@@H]2CCCNCC[C@H]2C1, C17H23NO3S

Rotational constants (GHz): 0.543, 0.147, 0.131

45
O=C(O)c1ccccc1S[C@@H]1CO[C@@H]2CCCNCC[C@H]2C1 C17H23NO3S
O -0.677 -2.737 3.528
C -0.901 -3.686 2.821
O -0.772 -4.956 3.260
C -1.392 -3.632 1.418
C -2.399 -4.522 1.042
C -2.953 -4.466 -0.230
C -2.484 -3.531 -1.144
C -1.460 -2.662 -0.786
C -0.904 -2.694 0.495
S 0.474 -1.629 0.819
C -0.326 -0.207 1.644
C -1.533 0.320 0.892
O -1.195 0.853 -0.366
C -0.311 1.971 -0.271
C -0.213 2.513 -1.690
C 0.680 1.701 -2.638
C 2.081 2.263 -2.856
N 2.948 2.246 -1.682
C 2.644 3.268 -0.681
C 1.999 2.694 0.585
C 1.005 1.554 0.384
C 0.716 0.902 1.738
H -0.494 -4.889 4.182
H -2.748 -5.252 1.757
H -3.741 -5.152 -0.504
H -2.907 -3.480 -2.138
H -1.079 -1.936 -1.490
H -0.629 -0.544 2.635
H -2.001 1.097 1.515
H -2.271 -0.461 0.714
H -0.793 2.731 0.367
H 0.108 3.555 -1.666
H -1.235 2.518 -2.068
H 0.207 1.674 -3.621
H 0.742 0.667 -2.296
H 2.573 1.663 -3.623
H 1.978 3.283 -3.259
H 3.901 2.351 -1.990
H 3.571 3.763 -0.388
H 2.010 4.047 -1.115
H 2.798 2.299 1.218
H 1.531 3.507 1.151
H 1.478 0.813 -0.262
H 0.330 1.661 2.428
H 1.643 0.521 2.172

## O=C(O)c1ccccc1S[C@@H]1CO[C@H]2CCCNCC[C@@H]2C1, C17H23NO3S

Rotational constants (GHz): 0.470, 0.145, 0.135

45
O=C(O)c1ccccc1S[C@@H]1CO[C@H]2CCCNCC[C@@H]2C1 C17H23NO3S
O -2.693 3.386 -3.046
C -2.931 2.263 -2.684
O -3.954 2.022 -1.861
C -2.104 1.098 -3.183
C -1.282 1.408 -4.270
C -0.482 0.449 -4.872
C -0.491 -0.855 -4.393
C -1.291 -1.180 -3.308
C -2.093 -0.218 -2.686
S -3.064 -0.786 -1.304
C -1.972 -0.446 0.124
C -1.776 1.037 0.391
O -0.999 1.212 1.553
C 0.326 0.696 1.428
C 1.054 1.226 2.654
C 2.568 0.995 2.682
C 2.990 -0.186 3.558
N 2.110 -1.337 3.436
C 2.259 -2.121 2.223
C 1.654 -1.454 0.988
C 0.275 -0.823 1.223
C -0.620 -1.127 0.015
H -3.966 1.080 -1.604
H -1.295 2.427 -4.628
H 0.137 0.718 -5.715
H 0.120 -1.616 -4.857
H -1.307 -2.189 -2.922
H -2.541 -0.875 0.953
H -1.281 1.508 -0.469
H -2.724 1.542 0.565
H 0.784 1.139 0.526
H 0.846 2.296 2.670
H 0.592 0.794 3.542
H 3.063 1.882 3.080
H 2.952 0.880 1.669
H 2.941 0.133 4.600
H 4.040 -0.438 3.344
H 2.239 -1.938 4.235
H 3.310 -2.372 2.012
H 1.732 -3.061 2.392
H 2.336 -0.710 0.575
H 1.569 -2.227 0.220
H -0.171 -1.255 2.123
H -0.115 -0.772 -0.889
H -0.746 -2.207 -0.090